Bonds broken and formed, calculated (gas phase, 298.15 K, bond dissociation enthalpies in kcal/mol, ±0.5 kcal/mol)

NC(=O)CC(O)CBr + [H][H] → NC=O + CC(O)CBr; broken C-C in NC(=O)CC(O)CBr 90.2, H-H in [H][H] 104.1; formed C-H in NC=O 93.8, C-H in CC(O)CBr 102.7; ΔH 194.3 - 196.5 = -2.2 kcal/mol

NC(=O)CC(O)CC(=O)OO + ClCl → NC(=O)CC(O)Cl + O=C(CCl)OO; broken C-C in NC(=O)CC(O)CC(=O)OO 83.3, Cl-Cl in ClCl 57.8; formed C-Cl in NC(=O)CC(O)Cl 83.4, C-Cl in O=C(CCl)OO 74.5; ΔH 141.1 - 157.9 = -16.8 kcal/mol